Effects of one substituent, calculated (gas phase, 298.15 K, ±0.03 eV):

Addition of hydrogen cyanide to the carbonyl group with C#N

substituent     molecule                  product                       reaction enthalpy (eV)
acetamido       COC(=O)CC(=O)CNC(C)=O     COC(=O)CC(O)(C#N)CNC(C)=O     -0.656
H               COC(=O)CC(C)=O            COC(=O)CC(C)(O)C#N            -0.618
mercapto        COC(=O)CC(=O)CS           COC(=O)CC(O)(C#N)CS           -0.570
tert-butyl      COC(=O)CC(=O)CC(C)(C)C    COC(=O)CC(O)(C#N)CC(C)(C)C    -0.527
methylsulfonyl  COC(=O)CC(=O)CS(C)(=O)=O  COC(=O)CC(O)(C#N)CS(C)(=O)=O  -0.496

Bond dissociation enthalpy

substituent  molecule                        product                                 bond dissociation enthalpy (eV)
cyclopropyl  CC(=O)NC(NC(=O)c1ccccc1)C1CC1   CC(=O)NC(NC(=O)c1cc[c]cc1)C1CC1 + [H]   4.894
ethynyl      C#CC(NC(C)=O)NC(=O)c1ccccc1     C#CC(NC(C)=O)NC(=O)c1cc[c]cc1 + [H]     4.895
carbamoyl    CC(=O)NC(NC(=O)c1ccccc1)C(N)=O  CC(=O)NC(NC(=O)c1cc[c]cc1)C(N)=O + [H]  4.896
bromo        CC(=O)NC(Br)NC(=O)c1ccccc1      CC(=O)NC(Br)NC(=O)c1cc[c]cc1 + [H]      4.896
cyano        CC(=O)NC(C#N)NC(=O)c1ccccc1     CC(=O)NC(C#N)NC(=O)c1cc[c]cc1 + [H]     4.899

substituent     molecule                    product                              bond dissociation enthalpy (eV)
2-hydroxyethyl  C=CC(CC(C)=O)OC(=O)CCCO     [CH]=CC(CC(C)=O)OC(=O)CCCO + [H]     4.771
dimethylamino   C=CC(CC(C)=O)OC(=O)CN(C)C   [CH]=CC(CC(C)=O)OC(=O)CN(C)C + [H]   4.815
formyl          C=CC(CC(C)=O)OC(=O)CC=O     [CH]=CC(CC(C)=O)OC(=O)CC=O + [H]     4.824
silyl           C=CC(CC(C)=O)OC(=O)C[SiH3]  [CH]=CC(CC(C)=O)OC(=O)C[SiH3] + [H]  4.831
H               C=CC(CC(C)=O)OC(C)=O        [CH]=CC(CC(C)=O)OC(C)=O + [H]        4.843